## Computed reaction energies (gas phase, 298.15 K, from a machine-learned potential, ±0.6 kcal/mol)

reaction: type; heat of reaction (kcal/mol)
CC#CC1C(=O)NC(=O)C1C#N + C (methane) → C#CC1C(=O)NC(=O)C1C#N + CC (ethane): exchange of groups with methane; 8.3
CC#CC1C(=O)NC(=O)C1C#N + ClCl (chlorine) → CC#CC1C(=O)NC(=O)C1(Cl)C#N + Cl (hydrogen chloride): chlorination of a saturated carbon; -21.1
O=C(CS)OCC1CC1 + ClCl (chlorine) → O=C(CS)OCC1(Cl)CC1 + Cl (hydrogen chloride): chlorination of a saturated carbon; -29.0
O=C(CS)OCC1CC1 + ClCl (chlorine) → O=C(OCC1CC1)C(S)Cl + Cl (hydrogen chloride): chlorination of a saturated carbon; -25.5
O=C(NCF)NCF + O (water) → NCF + O=C(O)NCF: hydrolysis of the C(=O)-N bond; -0.4
O=C(NCF)NCF + ClCl (chlorine) → O=C(NCF)NC(F)Cl + Cl (hydrogen chloride): chlorination of a saturated carbon; -28.6